# Calculated bonds broken and formed (gas phase, 298.15 K, bond dissociation enthalpies in kJ/mol, machine-learned potential, ±2 kJ/mol)

C#CC(O)C=Cc1ccc([N+](=O)[O-])cc1 + ClCl (chlorine) -> O=[N+]([O-])c1ccc(Cl)cc1 + C#CC(O)C=CCl; broken C-C in C#CC(O)C=Cc1ccc([N+](=O)[O-])cc1 493.5, Cl-Cl in ClCl (chlorine) 242.0; formed C-Cl in O=[N+]([O-])c1ccc(Cl)cc1 404.5, C-Cl in C#CC(O)C=CCl 398.4; ΔH 735.5 - 802.9 = -67.4 kJ/mol

C#CCC(O)C=CN + N (ammonia) -> NC=CC(N)O + C#CC (propyne); broken C-C in C#CCC(O)C=CN 258.1, N-H in N (ammonia) 448.6; formed C-N in NC=CC(N)O 308.7, C-H in C#CC (propyne) 382.9; ΔH 706.7 - 691.6 = 15.1 kJ/mol